Conformers, computed (gas phase, atoms numbered as in the SMILES, hydrogens last, ±0.1 kcal/mol):

**CC[C@H](O)SC**

{"conformer": "1", "shape": "C1-C2-C3-O4 -59°; C2-C3-O4-H13 -67°; C2-C3-S5-C6 -173°", "energy_above_the_lowest_kcal_per_mol": 0.00}
{"conformer": "2", "shape": "C1-C2-C3-O4 -176°; C2-C3-O4-H13 -174°; C2-C3-S5-C6 55°", "energy_above_the_lowest_kcal_per_mol": 0.02}
{"conformer": "3", "shape": "C1-C2-C3-O4 -170°; C2-C3-O4-H13 -67°; C2-C3-S5-C6 -174°", "energy_above_the_lowest_kcal_per_mol": 0.14}
{"conformer": "4", "shape": "C1-C2-C3-O4 -62°; C2-C3-O4-H13 -175°; C2-C3-S5-C6 58°", "energy_above_the_lowest_kcal_per_mol": 0.28}
{"conformer": "5", "shape": "C1-C2-C3-O4 -61°; C2-C3-O4-H13 75°; C2-C3-S5-C6 -176°", "energy_above_the_lowest_kcal_per_mol": 2.66}

**CC[C@H](O)c1ccc(N)cc1**

{"conformer": "1", "shape": "C1-C2-C3-O4 -175°; C2-C3-O4-H18 -171°; C2-C3-C5-C6 -112°; C7-C8-N9-H21 -157°", "energy_above_the_lowest_kcal_per_mol": 0.00}
{"conformer": "2", "shape": "C1-C2-C3-O4 -60°; C2-C3-O4-H18 -174°; C2-C3-C5-C6 -104°; C7-C8-N9-H21 156°", "energy_above_the_lowest_kcal_per_mol": 0.15}
{"conformer": "3", "shape": "C1-C2-C3-O4 -177°; C2-C3-O4-H18 48°; C2-C3-C5-C6 -104°; C7-C8-N9-H21 -155°", "energy_above_the_lowest_kcal_per_mol": 1.33}
{"conformer": "4", "shape": "C1-C2-C3-O4 -60°; C2-C3-O4-H18 57°; C2-C3-C5-C6 91°; C7-C8-N9-H21 27°", "energy_above_the_lowest_kcal_per_mol": 1.59}

**CC[C@H](O)c1ccc([N+](=O)[O-])cc1**

{"conformer": "1", "shape": "C1-C2-C3-O4 -62°; C2-C3-O4-H20 177°; C2-C3-C5-C6 -94°; C7-C8-N9-O10 178°", "energy_above_the_lowest_kcal_per_mol": 0.00}
{"conformer": "2", "shape": "C1-C2-C3-O4 -176°; C2-C3-O4-H20 -179°; C2-C3-C5-C6 75°; C7-C8-N9-O10 178°", "energy_above_the_lowest_kcal_per_mol": 0.04}
{"conformer": "3", "shape": "C1-C2-C3-O4 -62°; C2-C3-O4-H20 59°; C2-C3-C5-C6 -78°; C7-C8-N9-O10 179°", "energy_above_the_lowest_kcal_per_mol": 0.67}
{"conformer": "4", "shape": "C1-C2-C3-O4 61°; C2-C3-O4-H20 56°; C2-C3-C5-C6 -74°; C7-C8-N9-O10 -1°", "energy_above_the_lowest_kcal_per_mol": 0.79}

**CCC[C@H](O)COC**

{"conformer": "1", "shape": "C1-C2-C3-C4 -180°; C2-C3-C4-O5 -62°; C3-C4-O5-H17 -169°; C3-C4-C6-O7 177°; C4-C6-O7-C8 -175°; hydrogen bond O5-H···O7 2.24 Å", "energy_above_the_lowest_kcal_per_mol": 0.00}
{"conformer": "2", "shape": "C1-C2-C3-C4 -60°; C2-C3-C4-O5 -56°; C3-C4-O5-H17 -169°; C3-C4-C6-O7 178°; C4-C6-O7-C8 -175°; hydrogen bond O5-H···O7 2.25 Å", "energy_above_the_lowest_kcal_per_mol": 0.32}